# Enthalpies of isomers of C7H9ClO2, calculated (isolated molecules, 298.15 K, ±0.2 kcal/mol)

| isomer | relative enthalpy (kcal/mol) |
| --- | --- |
| C=C[C@@H](Cl)OC/C=C/C=O | 0.0 |
| C=C[C@@H](Cl)OC/C=C\C=O | 2.1 |